**Calculated reaction thermochemistry (gas phase, 298.15 K, ±0.7 kcal/mol)**

| reaction | ΔH (kcal/mol) |
| --- | --- |
| C=COC(C=CCl)c1ccc([N+](=O)[O-])cc1 + BrBr ⇌ O=[N+]([O-])c1ccc(C(C=CCl)OC(Br)CBr)cc1 | -28.1 |
| C=COC(C=CCl)c1ccc([N+](=O)[O-])cc1 + C=CC=C ⇌ C=COC(c1ccc([N+](=O)[O-])cc1)C1CC=CCC1Cl | -43.4 |
| C=COC(C=CCl)c1ccc([N+](=O)[O-])cc1 + ClCl ⇌ C=COC(C=CCl)c1ccc([N+](=O)[O-])c(Cl)c1 + Cl | -22.2 |
| C=COC(C=CCl)c1ccc([N+](=O)[O-])cc1 + 3 [H][H] ⇌ C=COC(C=CCl)c1ccc(N)cc1 + 2 O | -109.2 |
| COP(=O)(OC)c1ccc(C#N)o1 + O ⇌ COP(=O)(OC)c1ccc(C(N)=O)o1 | -22.9 |
| COP(=O)(OC)c1ccc(C#N)o1 + C ⇌ C#N + COP(=O)(OC)c1ccc(C)o1 | 2.4 |
| COP(=O)(OC)c1ccc(C#N)o1 + ClCl ⇌ COP(=O)(OC)c1oc(C#N)cc1Cl + Cl | -23.2 |
| COP(=O)(OC)c1ccc(C#N)o1 + O[N+](=O)[O-] ⇌ COP(=O)(OC)c1oc(C#N)cc1[N+](=O)[O-] + O | -21.1 |
| CC(CBr)CS(C)(=O)=O ⇌ C=C(C)CS(C)(=O)=O + Br | 14.7 |
| CC(CBr)CS(C)(=O)=O + N ⇌ CC(CN)CS(C)(=O)=O + Br | 4.4 |
| CC(CBr)CS(C)(=O)=O + Cl ⇌ CC(CCl)CS(C)(=O)=O + Br | 2.2 |
| CC(CBr)CS(C)(=O)=O + ClCl ⇌ CS(=O)(=O)CC(CCl)CBr + Cl | -27.6 |
| COc1cc2ccc(C(N)=O)cc2o1 + O[N+](=O)[O-] ⇌ COc1cc2cc([N+](=O)[O-])c(C(N)=O)cc2o1 + O | -24.8 |
| COc1cc2ccc(C(N)=O)cc2o1 + O ⇌ COc1cc2ccc(C(=O)O)cc2o1 + N | -0.5 |
| COc1cc2ccc(C(N)=O)cc2o1 + C ⇌ COc1cc2ccc(C)cc2o1 + NC=O | 9.2 |
| COc1cc2ccc(C(N)=O)cc2o1 + ClCl ⇌ NC(=O)c1ccc2cc(OCCl)oc2c1 + Cl | -28.3 |
| COC(=O)C1CCCC(Cl)O1 ⇌ COC(=O)C1CCC=CO1 + Cl | 14.7 |
| COC(=O)C1CCCC(Cl)O1 + ClCl ⇌ COC(=O)C1CCC(Cl)C(Cl)O1 + Cl | -29.0 |
| COC(=O)C1CCCC(Cl)O1 + O ⇌ COC(=O)C1CCCC(O)O1 + Cl | 0.3 |
| COC(=O)C1CCCC(Cl)O1 + ClCl ⇌ COC(=O)C1CC(Cl)CC(Cl)O1 + Cl | -30.3 |
| COC(=O)COP(=O)(O)O + C ⇌ COC(C)=O + COP(=O)(O)O | 5.5 |
| COC(=O)COP(=O)(O)O + O ⇌ CO + O=C(O)COP(=O)(O)O | 5.7 |
| COC(=O)COP(=O)(O)O + ClCl ⇌ COC(=O)C(Cl)OP(=O)(O)O + Cl | -24.6 |
| COC(=O)COP(=O)(O)O + ClCl ⇌ O=C(COP(=O)(O)O)OCCl + Cl | -27.0 |